Conformers, computed (gas phase, atoms numbered as in the SMILES, hydrogens last, ±0.4 kJ/mol)

COC(=O)[C@@H]1CC[C@]2(NCc3cnncn3)NCCC[C@@H]2C1

conformer: shape | energy above the lowest (kJ/mol)
1: C1-O2-C3-O4 1°; O2-C3-C5-C6 177°; C7-C8-N9-C10 -174°; C8-N9-C10-C11 -166°; N9-C10-C11-C12 22°; C3 on C5 axial; N9 on C8 axial; N17 on C8 equatorial; C20 on C21 axial; C7 on C8 axial; N9 on C8 equatorial; C22 on C21 equatorial | 0.0
2: C1-O2-C3-O4 -2°; O2-C3-C5-C6 -87°; C7-C8-N9-C10 -68°; C8-N9-C10-C11 105°; N9-C10-C11-C12 14° | 6.0
3: C1-O2-C3-O4 -1°; O2-C3-C5-C6 -86°; C7-C8-N9-C10 -55°; C8-N9-C10-C11 -164°; N9-C10-C11-C12 62° | 8.9
4: C1-O2-C3-O4 1°; O2-C3-C5-C6 59°; C7-C8-N9-C10 -75°; C8-N9-C10-C11 -84°; N9-C10-C11-C12 120° | 9.2

COC(=O)[C@@H]1CC[C@]2(NCc3cnncn3)NCCC[C@H]2C1

1: C1-O2-C3-O4 1°; O2-C3-C5-C6 -41°; C7-C8-N9-C10 -63°; C8-N9-C10-C11 85°; N9-C10-C11-C12 -132°; C3 on C5 axial; N9 on C8 axial; N17 on C8 equatorial; C20 on C21 equatorial; C7 on C8 equatorial; N9 on C8 axial; C22 on C21 equatorial | 0.0
2: C1-O2-C3-O4 0°; O2-C3-C5-C6 171°; C7-C8-N9-C10 -78°; C8-N9-C10-C11 59°; N9-C10-C11-C12 71°; C3 on C5 axial; N9 on C8 axial; N17 on C8 equatorial; C20 on C21 equatorial; C7 on C8 equatorial; N9 on C8 axial; C22 on C21 equatorial | 0.9
3: C1-O2-C3-O4 -1°; O2-C3-C5-C6 -94°; C7-C8-N9-C10 -56°; C8-N9-C10-C11 95°; N9-C10-C11-C12 -157° | 12.5
4: C1-O2-C3-O4 0°; O2-C3-C5-C6 -171°; C7-C8-N9-C10 -65°; C8-N9-C10-C11 109°; N9-C10-C11-C12 32° | 14.1
5: C1-O2-C3-O4 -1°; O2-C3-C5-C6 -86°; C7-C8-N9-C10 -55°; C8-N9-C10-C11 -165°; N9-C10-C11-C12 75° | 17.1

CC(=O)[C@@H]1CC[C@@H](Br)C1

conformer: shape; energy above the lowest (kJ/mol)
1: C1-C2-C4-C5 -81°; 0.0
2: C1-C2-C4-C5 -79°; 4.7
3: C1-C2-C4-C5 -156°; 4.8
4: C1-C2-C4-C5 41°; 9.3

CC(=O)Nc1nc(S(C)(=O)=O)cs1

conformer: shape | energy above the lowest (kJ/mol)
1: C1-C2-N4-C5 -179°; C2-N4-C5-N6 180°; N6-C7-S8-C9 -62° | 0.0
2: C1-C2-N4-C5 179°; C2-N4-C5-N6 179°; N6-C7-S8-C9 -61° | 0.0
3: C1-C2-N4-C5 -180°; C2-N4-C5-N6 -179°; N6-C7-S8-C9 60° | 0.1
4: C1-C2-N4-C5 -178°; C2-N4-C5-N6 180°; N6-C7-S8-C9 -2° | 11.2
5: C1-C2-N4-C5 0°; C2-N4-C5-N6 -9°; N6-C7-S8-C9 -60° | 20.6

N#Cc1ccc(CO[SiH2]CO)cc1

1: C5-C6-C7-O8 24°; C6-C7-O8-Si9 98°; C7-O8-Si9-C10 -58°; O8-Si9-C10-O11 67°; Si9-C10-O11-H22 -174° | 0.0
2: C5-C6-C7-O8 153°; C6-C7-O8-Si9 -95°; C7-O8-Si9-C10 53°; O8-Si9-C10-O11 -68°; Si9-C10-O11-H22 175° | 0.1
3: C5-C6-C7-O8 -106°; C6-C7-O8-Si9 65°; C7-O8-Si9-C10 60°; O8-Si9-C10-O11 -64°; Si9-C10-O11-H22 -177° | 0.2
4: C5-C6-C7-O8 -36°; C6-C7-O8-Si9 -78°; C7-O8-Si9-C10 74°; O8-Si9-C10-O11 63°; Si9-C10-O11-H22 -180° | 1.8
5: C5-C6-C7-O8 130°; C6-C7-O8-Si9 -88°; C7-O8-Si9-C10 61°; O8-Si9-C10-O11 56°; Si9-C10-O11-H22 -64° | 2.4

NCC(O)(O)OC(F)(F)F

1: H11-N1-C2-C3 83°; N1-C2-C3-O4 48°; C2-C3-O4-H15 -35°; C2-C3-O5-H16 -168°; C2-C3-O6-C7 161°; hydrogen bond O4-H···N1 2.10 Å | 0.0
2: H11-N1-C2-C3 -80°; N1-C2-C3-O4 -50°; C2-C3-O4-H15 35°; C2-C3-O5-H16 -164°; C2-C3-O6-C7 164°; hydrogen bond O4-H···N1 2.09 Å | 5.7
3: H11-N1-C2-C3 88°; N1-C2-C3-O4 171°; C2-C3-O4-H15 -167°; C2-C3-O5-H16 -38°; C2-C3-O6-C7 -49°; hydrogen bond O5-H···N1 2.10 Å | 6.3
4: H11-N1-C2-C3 -160°; N1-C2-C3-O4 -76°; C2-C3-O4-H15 168°; C2-C3-O5-H16 -31°; C2-C3-O6-C7 -89°; hydrogen bond O5-H···N1 2.07 Å | 7.4
5: H11-N1-C2-C3 97°; N1-C2-C3-O4 35°; C2-C3-O4-H15 -27°; C2-C3-O5-H16 -179°; C2-C3-O6-C7 58°; hydrogen bond O4-H···N1 2.00 Å | 10.8